## Electron affinities of radicals, calculated (gas phase, 298.15 K, ±0.5 kcal/mol)

radical: anion | electron affinity (kcal/mol)
C=CC([SiH3])[N]C=CC#CC: C=CC([SiH3])[N-]C=CC#CC | 39.2
CC(=O)[CH]CCCN: CC(=O)[CH-]CCCN | 41.3
C=CC(OC(=O)[CH]C(C)C)SC: C=CC(OC(=O)[CH-]C(C)C)SC | 45.8
[CH2]C(=O)CCCCN: [CH2-]C(=O)CCCCN | 46.5